Calculated positions (Å) and forces (eV/Å, ±0.009), a distorted molecule. Atoms in the order of the SMILES, hydrogens last

## CC/C(=N/O)c1cccs1

Energy above the relaxed shape: 0.79 eV

19
positions, forces
C 0.47 1.87 1.46 0.58 -0.77 2.26
C -0.17 1.83 0.10 2.78 1.26 0.29
C 0.36 0.76 -0.74 -0.94 -3.03 1.34
N 1.18 1.14 -1.60 1.93 -0.59 -2.45
O 1.74 0.02 -2.39 0.58 1.83 0.01
C -0.05 -0.64 -0.38 0.35 -0.23 -1.66
C -1.10 -1.03 0.47 1.63 4.22 -0.54
C -1.32 -2.36 0.46 -1.31 -2.79 1.23
C -0.52 -3.08 -0.38 -0.03 1.46 -0.06
S 0.54 -2.09 -1.27 -0.58 1.31 1.15
H 0.04 2.62 2.16 0.06 0.04 -0.73
H 0.31 0.92 2.05 0.31 0.74 -0.91
H 1.57 2.05 1.43 -0.83 -0.18 -0.18
H -1.18 1.77 0.16 -3.41 -0.20 0.26
H 0.08 2.74 -0.42 -0.11 0.55 -0.16
H 2.43 0.49 -2.94 -1.33 -0.70 1.05
H -1.58 -0.20 1.04 0.10 -1.23 -0.26
H -2.05 -2.78 1.16 0.29 -0.15 -0.55
H -0.52 -4.10 -0.56 -0.08 -1.52 -0.10